Reaction energies (calculated, isolated molecules, 298.15 K, ±0.7 kcal/mol):

reaction: type; reaction enthalpy (kcal/mol); ΔG (kcal/mol)
- CC(C)C1CCCC(C(C)(C)C)N1 + chlorine, ClCl → CC(C)C1CCCC(C(C)(C)CCl)N1 + hydrogen chloride, Cl: chlorination of a saturated carbon; -28.5; -27.5
- CC(C)C1CCCC(C(C)(C)C)N1 + chlorine, ClCl → CC(C)C1CCC(Cl)C(C(C)(C)C)N1 + hydrogen chloride, Cl: chlorination of a saturated carbon; -30.7; -29.7
- CC(C)C1CCCC(C(C)(C)C)N1 + methane, C → isobutane, CC(C)C + CC1CCCC(C(C)C)N1: exchange of groups with methane; 2.8; 0.6
- CC(C)C1CCCC(C(C)(C)C)N1 + methane, C → ethane, CC + CCC1CCCC(C(C)(C)C)N1: exchange of groups with methane; 3.2; 2.1
- CC(=O)NN1CCC(F)CC1 + methane, C → ethane, CC + O=CNN1CCC(F)CC1: exchange of groups with methane; 7.9; 7.3
- CC(=O)NN1CCC(F)CC1 + chlorine, ClCl → O=C(CCl)NN1CCC(F)CC1 + hydrogen chloride, Cl: chlorination of a saturated carbon; -26.2; -25.1
- CC(=O)NN1CCC(F)CC1 + water, O → acetic acid, CC(=O)O + NN1CCC(F)CC1: hydrolysis of the C(=O)-N bond; 3.0; 1.8
- CC(=O)NN1CCC(F)CC1 + chlorine, ClCl → CC(=O)NN1CCC(F)C(Cl)C1 + hydrogen chloride, Cl: chlorination of a saturated carbon; -29.2; -28.7
- C=CC1COC(OC)C1 + bromine, BrBr → COC1CC(C(Br)CBr)CO1: addition of bromine to the C=C bond; -29.2; -17.1
- C=CC1COC(OC)C1 + hydrogen, [H][H] → CCC1COC(OC)C1: hydrogenation of the C=C bond; -29.9; -21.1
- C=CC1COC(OC)C1 + hydrogen chloride, Cl → COC1CC(C(C)Cl)CO1: addition of hydrogen chloride to the C=C bond; -17.7; -6.7
- C=CC1COC(OC)C1 + methane, C → ethylene, C=C + COC1CC(C)CO1: exchange of groups with methane; 5.2; 4.6
- CC(C)N1CCOC(S)C1 + methane, C → ethane, CC + CCN1CCOC(S)C1: exchange of groups with methane; 3.7; 2.5
- CC(C)N1CCOC(S)C1 + chlorine, ClCl → CC(C)N1CC(S)OCC1Cl + hydrogen chloride, Cl: chlorination of a saturated carbon; -34.6; -33.9
- CC(C)N1CCOC(S)C1 + chlorine, ClCl → CC(C)N1CCOC(S)C1Cl + hydrogen chloride, Cl: chlorination of a saturated carbon; -34.2; -33.6
- S=C(CCc1ccccc1)C1CC1 + chlorine, ClCl → S=C(CCc1ccccc1)C1CC1Cl + hydrogen chloride, Cl: chlorination of a saturated carbon; -28.1; -27.2
- S=C(CCc1ccccc1)C1CC1 + hydrogen, [H][H] → CC(C)C(=S)CCc1ccccc1: opening of the three-membered ring with hydrogen; -34.4; -26.4
- S=C(CCc1ccccc1)C1CC1 + nitric acid, O[N+](=O)[O-] → O=[N+]([O-])c1ccc(CCC(=S)C2CC2)cc1 + water, O: nitration of the aromatic ring with nitric acid; -30.8; -29.2
- S=C(CCc1ccccc1)C1CC1 + methane, C → CCCc1ccccc1 + S=CC1CC1: exchange of groups with methane; 9.2; 6.0
- CSC1CCC(C#N)O1 + water, O → CSC1CCC(C(N)=O)O1: addition of water to the C≡N bond; -23.4; -11.8
- CSC1CCC(C#N)O1 + chlorine, ClCl → CSC1CCC(Cl)(C#N)O1 + hydrogen chloride, Cl: chlorination of a saturated carbon; -28.7; -28.0
- CSC1CCC(C#N)O1 + hydrogen peroxide, OO → CS(=O)C1CCC(C#N)O1 + water, O: oxidation of the sulfur atom with hydrogen peroxide; -51.0; -49.4
- CSC1CCC(C#N)O1 + chlorine, ClCl → N#CC1CCC(SCCl)O1 + hydrogen chloride, Cl: chlorination of a saturated carbon; -27.4; -26.5
- O=C(CCl)c1cccc(O)c1 + methane, C → chloroethane, CCCl + O=Cc1cccc(O)c1: exchange of groups with methane; 3.8; 1.6
- O=C(CCl)c1cccc(O)c1 + hydroxylamine, NO → ON=C(CCl)c1cccc(O)c1 + water, O: oxime formation; -10.8; -9.2
- O=C(CCl)c1cccc(O)c1 + methanol, CO → COC(O)(CCl)c1cccc(O)c1: addition of methanol to the carbonyl group; -11.4; 1.9
- O=C(CCl)c1cccc(O)c1 + nitric acid, O[N+](=O)[O-] → O=C(CCl)c1ccc([N+](=O)[O-])c(O)c1 + water, O: nitration of the aromatic ring with nitric acid; -31.5; -29.6
- C=C=COc1ccccc1 + nitric acid, O[N+](=O)[O-] → C=C=COc1cccc([N+](=O)[O-])c1 + water, O: nitration of the aromatic ring with nitric acid; -30.2; -28.7
- C=C=COc1ccccc1 + 1,3-butadiene, C=CC=C → C=C1CC=CCC1Oc1ccccc1: Diels-Alder reaction with 1,3-butadiene; -56.7; -41.2
- C=C=COc1ccccc1 + water, O → OCC=COc1ccccc1: addition of water to the C=C bond; -23.3; -12.2
- C=C=COc1ccccc1 + water, O → CC(O)=COc1ccccc1: addition of water to the C=C bond; -32.5; -20.9
- C#Cc1coc(C(=O)O)n1 + methylamine, CN → C#Cc1coc(C(=O)NC)n1 + water, O: condensation of the acid with methylamine; -11.5; -11.4
- C#Cc1coc(C(=O)O)n1 + hydrogen, [H][H] → C=Cc1coc(C(=O)O)n1: hydrogenation of the C#C bond to C=C; -44.6; -35.7
- C#Cc1coc(C(=O)O)n1 + methane, C → acetylene, C#C + Cc1coc(C(=O)O)n1: exchange of groups with methane; 3.7; 3.5
- C#Cc1coc(C(=O)O)n1 + nitric acid, O[N+](=O)[O-] → C#Cc1nc(C(=O)O)oc1[N+](=O)[O-] + water, O: nitration of the aromatic ring with nitric acid; -17.7; -16.6
- Brc1cc(Cc2ccccc2)n[nH]1 + chlorine, ClCl → Clc1ccccc1Cc1cc(Br)[nH]n1 + hydrogen chloride, Cl: chlorination of the aromatic ring; -30.0; -29.0
- Brc1cc(Cc2ccccc2)n[nH]1 + nitric acid, O[N+](=O)[O-] → O=[N+]([O-])c1ccc(Cc2cc(Br)[nH]n2)cc1 + water, O: nitration of the aromatic ring with nitric acid; -31.1; -29.4
- Brc1cc(Cc2ccccc2)n[nH]1 + chlorine, ClCl → ClC(c1ccccc1)c1cc(Br)[nH]n1 + hydrogen chloride, Cl: chlorination of a saturated carbon; -27.4; -26.8
- Brc1cc(Cc2ccccc2)n[nH]1 + chlorine, ClCl → Clc1c(Cc2ccccc2)n[nH]c1Br + hydrogen chloride, Cl: chlorination of the aromatic ring; -26.3; -25.6
- O=CC1COC(ON=O)C1 + hydroxylamine, NO → O=NOC1CC(C=NO)CO1 + water, O: oxime formation; -12.5; -11.0
- O=CC1COC(ON=O)C1 + methylamine, CN → CN=CC1COC(ON=O)C1 + water, O: imine formation with methylamine; -5.0; -4.0
- O=CC1COC(ON=O)C1 + chlorine, ClCl → O=CC1(Cl)COC(ON=O)C1 + hydrogen chloride, Cl: chlorination of a saturated carbon; -28.5; -27.7
- O=CC1COC(ON=O)C1 + hydrogen peroxide, OO → O=NOC1CC(C(=O)O)CO1 + water, O: oxidation of the C(=O)-H group with hydrogen peroxide; -88.1; -87.1
- O=C1C=CCC(Br)C1 + chlorine, ClCl → O=C1C=CCC(Br)C1Cl + hydrogen chloride, Cl: chlorination of a saturated carbon; -26.2; -25.4
- O=C1C=CCC(Br)C1 + ammonia, N → NC1CC=CC(=O)C1 + hydrogen bromide, Br: exchange of bromine for amino; 3.9; 4.5
- O=C1C=CCC(Br)C1 + water, O → O=C1CC(O)CC(Br)C1: addition of water to the C=C bond; -7.6; 3.7
- O=C1C=CCC(Br)C1 + hydrogen, [H][H] → OC1C=CCC(Br)C1: hydrogenation of the C=O bond; -11.7; -2.5